**Geometry and vibrations (computed, gas phase, Å, at the energy minimum)**

CC(C)[C@H]1COOC[C@H]2CCC[C@]21Cl, C11H19ClO2:

Vibrational wavenumbers, cm⁻¹: 78, 88, 100, 134, 186, 193, 224, 244, 254, 267, 282, 294, 306, 343, 369, 375, 423, 441, 523, 566, 582, 650, 666, 717, 771, 816, 833, 843, 889, 908, 933, 938, 953, 977, 988, 1001, 1016, 1035, 1065, 1078, 1097, 1112, 1125, 1152, 1181, 1192, 1214, 1225, 1246, 1265, 1279, 1291, 1310, 1321, 1327, 1340, 1346, 1359, 1376, 1387, 1396, 1404, 1410, 1415, 1427, 1476, 1487, 1490, 1496, 1499, 1508, 1518, 1519, 1521, 3030, 3035, 3038, 3039, 3050, 3060, 3072, 3075, 3076, 3084, 3098, 3100, 3106, 3107, 3110, 3113, 3130, 3134, 3148
Zero-point energy: 764 kJ/mol
Entropy at 298.15 K (vibrations below 60 cm^-1 counted as 60): 477.6 J/(mol K)
Rotational constants (GHz): 0.802, 0.608, 0.432

33
CC(C)[C@H]1COOC[C@H]2CCC[C@]21Cl
C 0.3204 1.2308 1.8035
H 0.4540 -1.8678 -0.3204
C 1.7950 0.4046 -0.0453
C -0.7138 -0.0858 -0.2239
H -0.7199 -1.9038 0.9925
H 2.4713 1.2591 -0.0153
O 1.9376 -0.2635 -1.2839
O 1.3461 0.5793 -2.3040
C 0.3575 0.0358 2.7512
H -1.9241 -1.4394 -3.0391
H 0.3951 0.3896 3.7817
H -3.0173 -0.7964 -1.8258
H 0.4250 -1.1728 -2.7958
C 0.3785 0.8710 0.2995
H 1.2366 -0.5904 2.5921
H 2.1501 -0.3426 0.6667
H 1.2310 2.6319 3.1656
H -1.1448 -3.0774 -1.5202
H -2.4547 -2.5827 -0.4679
H -0.6312 1.7373 1.9574
H 2.4056 1.7626 2.1929
C -1.0236 0.0523 -1.7296
C -0.5613 -1.5947 -0.0359
H 0.2134 1.8106 -0.2349
C -1.9919 -1.1080 -2.0024
H -0.5297 -0.5842 2.6490
C 0.1706 -0.1185 -2.6705
H 1.4542 3.0631 1.4703
H -0.0990 0.2849 -3.6479
C 1.4198 2.2282 2.1714
C -1.5820 -2.2224 -1.0076
H -1.4744 1.0286 -1.9073
Cl -2.2942 0.3806 0.5840

CC(C)[C@H]1COOC[C@H]2CCC[C@@]21Cl, C11H19ClO2:

Vibrational wavenumbers, cm⁻¹: 85, 92, 122, 148, 172, 180, 197, 229, 231, 260, 280, 281, 303, 359, 371, 383, 434, 477, 516, 556, 582, 610, 637, 668, 781, 815, 824, 845, 904, 928, 936, 947, 975, 987, 992, 1014, 1028, 1042, 1067, 1083, 1109, 1117, 1132, 1143, 1187, 1196, 1217, 1227, 1238, 1268, 1284, 1290, 1300, 1323, 1330, 1338, 1351, 1359, 1380, 1385, 1397, 1405, 1411, 1420, 1433, 1477, 1482, 1486, 1493, 1495, 1505, 1514, 1517, 1517, 3004, 3014, 3030, 3035, 3040, 3042, 3045, 3049, 3060, 3076, 3101, 3102, 3105, 3106, 3109, 3112, 3118, 3129, 3140
Zero-point energy: 763 kJ/mol
Entropy at 298.15 K (vibrations below 60 cm^-1 counted as 60): 477.4 J/(mol K)
Rotational constants (GHz): 0.810, 0.589, 0.456

33
CC(C)[C@H]1COOC[C@H]2CCC[C@@]21Cl
C 2.7057 1.1619 0.6860
H 3.0132 1.2914 -1.4680
H 2.2157 -1.2467 2.0471
H 0.7785 1.3942 1.5968
C 1.5545 -0.4270 2.3304
H -3.8842 0.0418 -1.4068
H -1.5284 -2.0852 -1.8452
H -1.6396 0.9324 -1.3954
H 3.0949 1.9256 1.3573
C -1.7629 -0.0837 -1.0131
H 1.9567 0.0635 3.2184
H 3.4575 0.3767 0.6086
H -1.1723 -2.3512 0.2463
C 0.6484 0.1148 -0.0529
C -0.8277 -0.2037 0.2101
C -3.2231 -0.2229 -0.5821
C -1.4701 -1.0440 -2.1629
H -2.2122 -0.9011 -2.9490
H -1.1387 0.5977 0.8895
H -1.9737 -1.4548 1.5474
H 2.4715 2.8014 -0.7595
O 0.3048 -0.9605 2.7491
C 0.8981 1.3099 -0.9742
H -0.4843 -0.8882 -2.5929
H 0.6940 1.0829 -2.0177
O 0.0024 -1.9807 1.7625
C -1.0625 -1.5261 0.9511
C 1.3951 0.5742 1.2112
H -3.4571 -1.2482 -0.2936
Cl 1.5254 -1.3003 -0.7822
C 2.3577 1.7201 -0.7138
H 0.2191 2.1086 -0.6645
H -3.4566 0.4272 0.2619

CC(C)[C@H]1COOC[C@@H]2CCC[C@@]21Cl, C11H19ClO2:

Vibrational wavenumbers, cm⁻¹: 82, 108, 141, 143, 174, 190, 210, 228, 231, 264, 276, 292, 320, 358, 388, 403, 430, 473, 495, 576, 597, 618, 669, 699, 799, 813, 818, 874, 894, 910, 931, 937, 959, 978, 994, 1013, 1023, 1039, 1053, 1070, 1090, 1110, 1138, 1150, 1166, 1201, 1217, 1223, 1240, 1258, 1285, 1297, 1318, 1322, 1328, 1336, 1354, 1360, 1384, 1386, 1399, 1406, 1411, 1419, 1432, 1478, 1488, 1493, 1498, 1505, 1510, 1515, 1518, 1525, 3030, 3030, 3035, 3040, 3045, 3047, 3050, 3054, 3064, 3068, 3096, 3101, 3102, 3106, 3110, 3113, 3116, 3135, 3138
Zero-point energy: 764 kJ/mol
Entropy at 298.15 K (vibrations below 60 cm^-1 counted as 60): 472.9 J/(mol K)
Rotational constants (GHz): 0.742, 0.588, 0.528

33
CC(C)[C@H]1COOC[C@@H]2CCC[C@@]21Cl
H 2.1279 -2.1369 1.8424
H -3.0063 -1.0998 -0.2754
O 1.2139 -0.4414 2.5188
H 3.1258 -0.6783 1.9905
H 1.3712 -1.0206 -2.3383
C 0.5262 -0.7995 -0.3966
C -2.5812 -0.4483 -1.0390
H 1.0810 1.8666 -1.4258
H 2.3672 1.1516 -2.3761
C 0.8073 -0.2578 -1.8015
H -0.0890 -0.0470 -2.3779
C -0.9467 -0.5345 1.6992
H -2.0581 -1.0803 -1.7523
H -3.0851 1.0623 1.1733
H 0.1007 0.9689 0.6591
H 3.5273 0.6436 -0.3686
Cl -0.0386 -2.5072 -0.5047
H -3.2151 2.1164 -0.2255
C 1.9549 -0.7461 0.1914
C -2.5078 1.5859 0.4112
C 2.1577 -1.0625 1.6619
C -0.4749 0.0811 0.3843
H -1.8807 2.3258 0.9108
H -3.4103 0.0361 -1.5559
C 1.6905 0.9708 -1.5436
H -1.3283 0.2518 2.3521
C -1.6744 0.6168 -0.4287
H -1.2550 1.2045 -1.2485
O 0.0370 -1.2819 2.3853
H 2.5256 -1.4940 -0.3669
H -1.7339 -1.2709 1.5344
C 2.4469 0.6465 -0.2331
H 2.2241 1.3784 0.5438